## Computed geometry of NS(=O)(=O)[C@H]1[C@H]2CCN[C@@H]2C[C@@H]1B(O)O, C7H15BN2O4S (gas phase, Å, at the energy minimum)

30
NS(=O)(=O)[C@H]1[C@H]2CCN[C@@H]2C[C@@H]1B(O)O
H -1.1288 3.5021 1.4823
H -0.5755 3.7560 -0.1663
H -0.6886 1.2249 -1.3439
H -2.4085 -0.6822 0.3008
S 2.0446 -0.4420 -0.7196
H 0.8206 -1.2220 1.0546
H -2.4577 -0.5100 -1.4557
H 1.1895 -3.2270 -0.7030
C 0.5379 -0.5996 0.2035
C -0.8054 2.9942 0.5762
C -1.8213 -0.4100 -0.5796
B -0.6928 -2.8378 -0.3845
H 3.0046 1.0789 0.6163
H 1.2049 2.3106 0.0515
O 2.4624 -1.7785 -1.0384
H -2.4892 1.8577 0.8433
H 3.4559 -0.5063 1.0191
O 1.8666 0.5343 -1.7431
O 0.3774 -3.6739 -0.4289
H 0.9023 2.2737 1.8011
N 3.1837 0.1396 0.2936
C -1.1946 0.9553 -0.4099
C -0.1278 0.7055 0.6441
C -0.5564 -1.2949 -0.6979
O -1.9114 -3.3383 -0.0387
N -1.9031 2.1337 0.0631
C 0.4621 2.0977 0.8205
H -0.2090 -1.2110 -1.7340
H -0.6733 0.4552 1.5620
H -1.8692 -4.2857 0.1115

Rotational constants (GHz): 0.680, 0.521, 0.331